## Calculated electron affinities of radicals (gas phase, 298.15 K, ±0.02 eV)

radical	anion	electron affinity (eV)
[NH]CCCC(F)(F)F	[NH-]CCCC(F)(F)F	1.117
[NH]CCCC(F)F	[NH-]CCCC(F)F	1.097
[NH]CCCC1CCC1	[NH-]CCCC1CCC1	0.756